## Reaction enthalpies from bond strengths (computed, gas phase, 298.15 K, bond dissociation enthalpies in kJ/mol, from a machine-learned potential, ±3 kJ/mol)

COC(=O)C1CN1CCO + S (hydrogen sulfide) -> OCS + COC(=O)C1CN1C: ΔH 28.6 kJ/mol
  broken: C-C in COC(=O)C1CN1CCO 357.6, S-H in S (hydrogen sulfide) 380.5
  formed: C-S in OCS 304.6, C-H in COC(=O)C1CN1C 404.9

COC(=O)C1CN1c1ccc(C)cc1 + S (hydrogen sulfide) -> COC(=O)S + Cc1ccc(N2CC2)cc1: ΔH 20.9 kJ/mol
  broken: C-C in COC(=O)C1CN1c1ccc(C)cc1 409.2, S-H in S (hydrogen sulfide) 380.5
  formed: C-S in COC(=O)S 331.8, C-H in Cc1ccc(N2CC2)cc1 437.0

COC(=O)C1CN1c1ccc(Cl)cc1 + N (ammonia) -> NC(=O)C1CN1c1ccc(Cl)cc1 + CO (methanol): ΔH 1.7 kJ/mol
  broken: C-O in COC(=O)C1CN1c1ccc(Cl)cc1 420.8, N-H in N (ammonia) 448.6
  formed: C-N in NC(=O)C1CN1c1ccc(Cl)cc1 429.6, O-H in CO (methanol) 438.1